Electron affinities of radicals (computed, isolated molecules, 298.15 K, machine-learned potential, ±0.6 kcal/mol)

radical: anion | electron affinity (kcal/mol)
CCOC(=O)[C](N)N(C)C: CCOC(=O)[C-](N)N(C)C | 20.7
CCOC(=O)C([NH])N(C)C: CCOC(=O)C([NH-])N(C)C | 34.8
COC(=O)[C]1CCCC(C(F)(F)F)C1: COC(=O)[C-]1CCCC(C(F)(F)F)C1 | 40.8
C#CC1CCCCCC(CC(=O)[C]2CCOC2)C1: C#CC1CCCCCC(CC(=O)[C-]2CCOC2)C1 | 42.9
[CH2]C(=O)OC(C=C)Cc1ccccc1: C=CC(Cc1ccccc1)OC([CH2-])=O | 46.2
C#CC1CCCCCC([CH]C(=O)C2CCOC2)C1: C#CC1CCCCCC([CH-]C(=O)C2CCOC2)C1 | 50.5
[CH2]C(=O)c1cc(-c2ccccc2)cc(F)n1: [CH2-]C(=O)c1cc(-c2ccccc2)cc(F)n1 | 51.9
C=CCNC(=O)NC[S]: C=CCNC(=O)NC[S-] | 58.6
CN(C)c1ccc2nc([S])[nH]c2c1: CN(C)c1ccc2nc([S-])[nH]c2c1 | 60.0
[CH2]C(=O)c1cc(C=O)no1: [CH2-]C(=O)c1cc(C=O)no1 | 61.7
CN(C)c1ccc2c(c1)[N]C(S)=N2: CN(C)c1ccc2nc(S)[n-]c2c1 | 63.0
C=CCNC(=O)[N]CS: C=CCNC(=O)[N-]CS | 64.9
C=CC[N]C(=O)NCS: C=CC[N-]C(=O)NCS | 65.6
[C]#CC1CCCCCC(CC(=O)C2CCOC2)C1: [C-]#CC1CCCCCC(CC(=O)C2CCOC2)C1 | 79.4
FC(F)(F)c1ccc2c(c1)[N]C(C1CC1)=N2: FC(F)(F)c1ccc2nc(C3CC3)[n-]c2c1 | 80.2